## Calculated geometry and vibrations (gas phase, Å, at the energy minimum)

### CP(C)[C@H](O)[C@@]1(B(O)O)C[C@@H](OC(F)(F)F)Cc2nncnc21, C11H16BF3N3O4P

Harmonic vibrations (cm^-1): 22, 37, 40, 49, 56, 62, 70, 93, 128, 150, 174, 184, 200, 203, 220, 243, 248, 256, 272, 288, 296, 311, 336, 356, 391, 413, 443, 451, 454, 488, 500, 530, 556, 594, 610, 625, 644, 651, 673, 683, 696, 699, 727, 735, 748, 802, 834, 851, 861, 886, 894, 903, 913, 916, 954, 971, 975, 1023, 1034, 1056, 1062, 1088, 1101, 1106, 1140, 1146, 1172, 1187, 1203, 1212, 1248, 1257, 1271, 1300, 1309, 1315, 1320, 1327, 1331, 1353, 1373, 1389, 1399, 1448, 1449, 1452, 1459, 1466, 1472, 1480, 1483, 1484, 1513, 1559, 1585, 3027, 3032, 3035, 3042, 3045, 3094, 3115, 3117, 3127, 3127, 3128, 3133, 3207, 3618, 3652, 3844
Zero-point energy: 7.953 eV
Entropy at 298.15 K (vibrations below 60 cm^-1 counted as 60): 655.3 J/(mol K)
Rotational constants (GHz): 0.338, 0.167, 0.154

39
C11H16BF3N3O4P
O -2.960 1.126 -1.653
H -0.685 -3.310 -2.078
O -0.675 -2.388 -1.807
B -0.155 -2.238 -0.556
C 0.254 -0.724 1.528
O 0.241 -3.324 0.139
H 4.213 -0.088 -1.123
H 2.058 -1.330 1.200
H 2.369 1.777 1.106
H 0.683 1.251 4.696
C 0.996 -0.016 -0.755
C 0.746 1.027 -1.665
C -1.669 0.479 -1.592
H -0.604 -1.171 2.039
P 0.386 0.982 2.312
H -1.632 -0.323 -2.327
H -1.581 0.775 0.502
N 2.248 -0.425 -0.565
C -0.639 1.542 -1.913
F -3.607 0.290 -3.612
H 1.187 -0.377 4.188
F -4.117 -0.770 -1.820
C 0.441 0.406 4.052
C -1.469 -0.063 -0.189
H 2.390 2.183 2.816
F -5.035 1.136 -2.238
H -0.537 0.029 4.347
H 2.816 0.541 2.312
H -0.718 1.876 -2.945
H -2.258 -0.780 0.036
N 1.735 1.600 -2.343
H 0.692 -3.056 0.955
C 3.187 0.216 -1.268
C -0.087 -0.727 0.011
O 1.361 -1.573 1.831
C 2.165 1.390 2.103
C -3.906 0.456 -2.317
H -0.823 2.406 -1.269
N 2.989 1.194 -2.140

### CP(C)[C@H](O)Cc1ccccc1, C10H15OP

Harmonic vibrations (cm^-1): 37, 51, 67, 81, 160, 184, 198, 210, 240, 260, 281, 336, 348, 410, 413, 466, 518, 567, 629, 683, 712, 724, 733, 779, 820, 843, 862, 880, 890, 913, 935, 972, 990, 1007, 1018, 1019, 1050, 1093, 1102, 1171, 1183, 1199, 1230, 1235, 1290, 1311, 1325, 1332, 1356, 1371, 1389, 1465, 1472, 1477, 1480, 1486, 1489, 1532, 1632, 1653, 2978, 3036, 3038, 3045, 3098, 3124, 3125, 3134, 3134, 3169, 3173, 3187, 3196, 3208, 3779
Zero-point energy: 6.198 eV
Entropy at 298.15 K (vibrations below 60 cm^-1 counted as 60): 477.4 J/(mol K)
Rotational constants (GHz): 2.138, 0.375, 0.362

27
C10H15OP
C -1.112 -0.100 2.063
O -0.649 0.917 -0.992
C 0.511 0.100 -0.905
H -1.338 0.504 -0.461
H -3.151 -2.601 3.106
H -2.872 -0.149 3.290
H -0.987 0.971 2.151
P 1.910 0.849 -1.863
C 1.044 1.126 -3.456
C 0.909 -0.149 0.553
H 1.701 1.682 -4.123
H 2.297 2.591 -0.201
C -2.173 -0.732 2.707
H -1.535 -3.922 1.774
H 0.854 2.955 -1.178
C -2.331 -2.108 2.604
C -1.422 -2.850 1.855
H 1.812 -0.762 0.566
C -0.367 -2.217 1.211
H 0.114 1.674 -3.316
C 1.869 2.562 -1.202
H 1.144 0.807 1.024
H 2.487 3.190 -1.843
H 0.338 -2.799 0.631
H 0.318 -0.871 -1.380
H 0.827 0.165 -3.923
C -0.197 -0.834 1.308